Effects of one substituent, computed (isolated molecules, 298.15 K, machine-learned potential, ±0.02 eV)

Bond dissociation enthalpy

substituent	molecule	product	bond dissociation enthalpy (eV)
tert-butyl	CCc1cncc(C(C)(C)C)c1	CCc1[c]ncc(C(C)(C)C)c1 + [H]	4.628
H	3-ethylpyridine, CCc1cccnc1	CCc1[c]nccc1 + [H]	4.631
aminomethyl	CCc1cncc(CN)c1	CCc1[c]ncc(CN)c1 + [H]	4.633
isopropyl	CCc1cncc(C(C)C)c1	CCc1[c]ncc(C(C)C)c1 + [H]	4.633
hydroxymethyl	CCc1cncc(CO)c1	CCc1[c]ncc(CO)c1 + [H]	4.634
methyl	CCc1cncc(C)c1	CCc1[c]ncc(C)c1 + [H]	4.634
benzyl	CCc1cncc(Cc2ccccc2)c1	CCc1[c]ncc(Cc2ccccc2)c1 + [H]	4.635
ethyl	CCc1cncc(CC)c1	CCc1[c]ncc(CC)c1 + [H]	4.637
methoxycarbonyl	CCc1cncc(C(=O)OC)c1	CCc1[c]ncc(C(=O)OC)c1 + [H]	4.641
carboxy	CCc1cncc(C(=O)O)c1	CCc1[c]ncc(C(=O)O)c1 + [H]	4.642
acetyl	CCc1cncc(C(C)=O)c1	CCc1[c]ncc(C(C)=O)c1 + [H]	4.642
vinyl	C=Cc1cncc(CC)c1	C=Cc1cn[c]c(CC)c1 + [H]	4.642
formyl	CCc1cncc(C=O)c1	CCc1[c]ncc(C=O)c1 + [H]	4.643
phenyl	CCc1cncc(-c2ccccc2)c1	CCc1[c]ncc(-c2ccccc2)c1 + [H]	4.646
trifluoromethyl	CCc1cncc(C(F)(F)F)c1	CCc1[c]ncc(C(F)(F)F)c1 + [H]	4.646
cyclopropyl	CCc1cncc(C2CC2)c1	CCc1[c]ncc(C2CC2)c1 + [H]	4.649
ethynyl	C#Cc1cncc(CC)c1	C#Cc1cn[c]c(CC)c1 + [H]	4.650
methylthio	CCc1cncc(SC)c1	CCc1[c]ncc(SC)c1 + [H]	4.650
carbamoyl	CCc1cncc(C(N)=O)c1	CCc1[c]ncc(C(N)=O)c1 + [H]	4.650
methylsulfonyl	CCc1cncc(S(C)(=O)=O)c1	CCc1[c]ncc(S(C)(=O)=O)c1 + [H]	4.654
methoxy	CCc1cncc(OC)c1	CCc1[c]ncc(OC)c1 + [H]	4.660
cyano	CCc1cncc(C#N)c1	CCc1[c]ncc(C#N)c1 + [H]	4.660
bromo	CCc1cncc(Br)c1	CCc1[c]ncc(Br)c1 + [H]	4.666
mercapto	CCc1cncc(S)c1	CCc1[c]ncc(S)c1 + [H]	4.666
chloro	CCc1cncc(Cl)c1	CCc1[c]ncc(Cl)c1 + [H]	4.669
acetoxy	CCc1cncc(OC(C)=O)c1	CCc1[c]ncc(OC(C)=O)c1 + [H]	4.671
nitro	CCc1cncc([N+](=O)[O-])c1	CCc1[c]ncc([N+](=O)[O-])c1 + [H]	4.673
dimethylamino	CCc1cncc(N(C)C)c1	CCc1[c]ncc(N(C)C)c1 + [H]	4.673
amino	CCc1cncc(N)c1	CCc1[c]ncc(N)c1 + [H]	4.676
fluoro	CCc1cncc(F)c1	CCc1[c]ncc(F)c1 + [H]	4.681
hydroxy	CCc1cncc(O)c1	CCc1[c]ncc(O)c1 + [H]	4.686
acetamido	CCc1cncc(NC(C)=O)c1	CCc1[c]ncc(NC(C)=O)c1 + [H]	4.690

Deprotonation enthalpy

substituent	molecule	product	deprotonation enthalpy (eV)
carboxy	CC(=O)Oc1cccc(C(=O)CC(=O)O)c1	CC(=O)Oc1cccc(C(=O)[CH-]C(=O)O)c1	14.088
nitro	CC(=O)Oc1cccc(C(=O)C[N+](=O)[O-])c1	CC(=O)Oc1cccc(C(=O)[CH-][N+](=O)[O-])c1	14.180
formyl	CC(=O)Oc1cccc(C(=O)CC=O)c1	CC(=O)Oc1cccc(C(=O)[CH-]C=O)c1	14.410
cyano	CC(=O)Oc1cccc(C(=O)CC#N)c1	CC(=O)Oc1cccc(C(=O)[CH-]C#N)c1	14.427
methylsulfonyl	CC(=O)Oc1cccc(C(=O)CS(C)(=O)=O)c1	CC(=O)Oc1cccc(C(=O)[CH-]S(C)(=O)=O)c1	14.472
carbamoyl	CC(=O)Oc1cccc(C(=O)CC(N)=O)c1	CC(=O)Oc1cccc(C(=O)[CH-]C(N)=O)c1	14.492
acetyl	CC(=O)CC(=O)c1cccc(OC(C)=O)c1	CC(=O)[CH-]C(=O)c1cccc(OC(C)=O)c1	14.559
methoxycarbonyl	COC(=O)CC(=O)c1cccc(OC(C)=O)c1	COC(=O)[CH-]C(=O)c1cccc(OC(C)=O)c1	14.746
trifluoromethyl	CC(=O)Oc1cccc(C(=O)CC(F)(F)F)c1	CC(=O)Oc1cccc(C(=O)[CH-]C(F)(F)F)c1	14.832
ethynyl	C#CCC(=O)c1cccc(OC(C)=O)c1	C#C[CH-]C(=O)c1cccc(OC(C)=O)c1	14.897
acetamido	CC(=O)NCC(=O)c1cccc(OC(C)=O)c1	CC(=O)N[CH-]C(=O)c1cccc(OC(C)=O)c1	14.944
vinyl	C=CCC(=O)c1cccc(OC(C)=O)c1	C=C[CH-]C(=O)c1cccc(OC(C)=O)c1	14.949
mercapto	CC(=O)Oc1cccc(C(=O)CS)c1	CC(=O)Oc1cccc(C(=O)[CH-]S)c1	15.035
bromo	CC(=O)Oc1cccc(C(=O)CBr)c1	CC(=O)Oc1cccc(C(=O)[CH-]Br)c1	15.077
chloro	CC(=O)Oc1cccc(C(=O)CCl)c1	CC(=O)Oc1cccc(C(=O)[CH-]Cl)c1	15.127
methylthio	CSCC(=O)c1cccc(OC(C)=O)c1	CS[CH-]C(=O)c1cccc(OC(C)=O)c1	15.152
hydroxy	CC(=O)Oc1cccc(C(=O)CO)c1	CC(=O)Oc1cccc(C(=O)[CH-]O)c1	15.163
hydroxymethyl	CC(=O)Oc1cccc(C(=O)CCO)c1	CC(=O)Oc1cccc(C(=O)[CH-]CO)c1	15.185
acetoxy	CC(=O)OCC(=O)c1cccc(OC(C)=O)c1	CC(=O)O[CH-]C(=O)c1cccc(OC(C)=O)c1	15.296
fluoro	CC(=O)Oc1cccc(C(=O)CF)c1	CC(=O)Oc1cccc(C(=O)[CH-]F)c1	15.314
amino	CC(=O)Oc1cccc(C(=O)CN)c1	CC(=O)Oc1cccc(C(=O)[CH-]N)c1	15.317
tert-butyl	CC(=O)Oc1cccc(C(=O)CC(C)(C)C)c1	CC(=O)Oc1cccc(C(=O)[CH-]C(C)(C)C)c1	15.329
aminomethyl	CC(=O)Oc1cccc(C(=O)CCN)c1	CC(=O)Oc1cccc(C(=O)[CH-]CN)c1	15.356
methoxy	COCC(=O)c1cccc(OC(C)=O)c1	CO[CH-]C(=O)c1cccc(OC(C)=O)c1	15.406
cyclopropyl	CC(=O)Oc1cccc(C(=O)CC2CC2)c1	CC(=O)Oc1cccc(C(=O)[CH-]C2CC2)c1	15.439
dimethylamino	CC(=O)Oc1cccc(C(=O)CN(C)C)c1	CC(=O)Oc1cccc(C(=O)[CH-]N(C)C)c1	15.446
isopropyl	CC(=O)Oc1cccc(C(=O)CC(C)C)c1	CC(=O)Oc1cccc(C(=O)[CH-]C(C)C)c1	15.457
ethyl	CCCC(=O)c1cccc(OC(C)=O)c1	CC[CH-]C(=O)c1cccc(OC(C)=O)c1	15.501
methyl	CCC(=O)c1cccc(OC(C)=O)c1	C[CH-]C(=O)c1cccc(OC(C)=O)c1	15.526
H	CC(=O)Oc1cccc(C(C)=O)c1	[CH2-]C(=O)c1cccc(OC(C)=O)c1	15.542

substituent	molecule	product	deprotonation enthalpy (eV)
nitro	COCCCC[N+](=O)[O-]	COCCC[CH-][N+](=O)[O-]	15.343
azidocarbonyl	COCCCCC(=O)N=[N+]=[N-]	COCCC[CH-]C(=O)N=[N+]=[N-]	15.468
formyl	COCCCCC=O	COCCC[CH-]C=O	15.674
acetyl	COCCCCC(C)=O	COCCC[CH-]C(C)=O	15.844
carboxy	COCCCCC(=O)O	COCCC[CH-]C(=O)O	15.865
methylsulfonyl	COCCCCS(C)(=O)=O	COCCC[CH-]S(C)(=O)=O	15.917
methoxycarbonyl	COCCCCC(=O)OC	COCCC[CH-]C(=O)OC	16.017
cyano	COCCCCC#N	COCCC[CH-]C#N	16.156
carbamoyl	COCCCCC(N)=O	COCCC[CH-]C(N)=O	16.180